**Geometry (calculated, gas phase, Å, at the energy minimum)**

CP(C)[C@]1(C)C[C@@H](C(=O)Oc2cncnc2)CC[C@@H]1S(C)(=O)=O, C15H23N2O4PS:

Rotational constants (GHz): 0.513, 0.101, 0.092

46
C15H23N2O4PS
C 2.325 -1.708 1.098
P 2.055 -1.227 -0.655
C 3.818 -1.154 -1.167
C 1.577 0.595 -0.491
C 2.760 1.499 -0.141
C 0.569 0.751 0.669
C -0.751 0.023 0.466
C -1.641 0.196 1.667
O -1.482 0.963 2.572
O -2.715 -0.651 1.579
C -3.679 -0.563 2.567
C -4.991 -0.337 2.193
N -5.975 -0.310 3.092
C -5.614 -0.508 4.358
N -4.383 -0.735 4.818
C -3.408 -0.763 3.912
C -1.447 0.565 -0.785
C -0.526 0.417 -1.987
C 0.828 1.099 -1.754
S 1.697 1.163 -3.338
C 1.548 -0.441 -4.073
O 3.097 1.407 -3.129
O 0.939 2.071 -4.152
H 2.941 -0.992 1.644
H 2.843 -2.667 1.085
H 1.382 -1.848 1.623
H 4.169 -2.182 -1.266
H 3.926 -0.654 -2.127
H 4.440 -0.640 -0.436
H 3.198 1.188 0.809
H 2.407 2.526 -0.016
H 3.529 1.502 -0.904
H 0.352 1.818 0.781
H 1.038 0.444 1.602
H -0.595 -1.051 0.330
H -5.247 -0.183 1.153
H -6.406 -0.484 5.094
H -2.401 -0.945 4.262
H -1.691 1.620 -0.627
H -2.380 0.032 -0.965
H -0.366 -0.647 -2.170
H -0.995 0.849 -2.871
H 0.654 2.174 -1.612
H 2.168 -0.382 -4.966
H 0.514 -0.625 -4.344
H 1.920 -1.206 -3.396

CP(C)[C@]1(C)C[C@H](/N=C(\C#N)n2cccn2)[C@H]2OCS[C@@H]21, C14H19N4OPS:

Rotational constants (GHz): 0.465, 0.142, 0.131

40
C14H19N4OPS
C -2.313 -0.882 2.812
P -0.475 -0.814 2.729
C -0.162 -0.274 4.457
C -0.232 0.769 1.754
C -0.815 2.017 2.406
C -0.830 0.543 0.313
C 0.344 0.572 -0.703
N 0.096 -0.338 -1.797
C -0.093 0.112 -2.965
C -0.104 1.519 -3.325
N -0.102 2.667 -3.464
N -0.327 -0.762 -4.027
C -0.364 -2.124 -3.982
C -0.621 -2.539 -5.260
C -0.724 -1.345 -6.017
N -0.546 -0.271 -5.271
C 1.464 0.110 0.195
O 2.796 0.299 -0.212
C 3.582 -0.011 0.917
S 2.670 0.555 2.449
C 1.252 0.980 1.411
H -2.758 0.019 3.234
H -2.742 -1.068 1.830
H -2.578 -1.725 3.450
H -0.803 0.553 4.764
H -0.357 -1.125 5.109
H 0.882 0.007 4.579
H -0.296 2.260 3.333
H -1.876 1.903 2.627
H -0.707 2.870 1.732
H -1.579 1.297 0.073
H -1.308 -0.434 0.230
H 0.545 1.592 -1.045
H -0.204 -2.647 -3.058
H -0.721 -3.551 -5.605
H -0.920 -1.231 -7.069
H 1.291 -0.941 0.459
H 4.531 0.506 0.831
H 3.729 -1.088 1.005
H 1.374 2.021 1.102